Distorted molecules, computed positions (bohr) and forces (hartree/bohr, ±0.00018). Atoms in the order of the SMILES, hydrogens last

**FC(F)[SiH2]OCOc1ccccc1**

Energy above the relaxed shape: 0.0164 hartree

atom  x (bohr)  y (bohr)  z (bohr)  Fx (hartree/bohr)  Fy (hartree/bohr)  Fz (hartree/bohr)
F1    4.837     1.074     0.673     0.0023             -0.0010            0.0013
C2    3.527     3.144     -0.207    -0.0403            -0.0389            -0.0011
F3    4.916     5.141     0.135     0.0364             0.0453             0.0080
Si4   2.916     2.731     -3.730    -0.0149            0.0105             0.0066
O5    1.232     0.246     -4.349    -0.0132            -0.0181            -0.0077
C6    -1.435    0.124     -4.095    0.0195             -0.0190            0.0272
O7    -2.120    1.032     -1.669    -0.0076            0.0153             -0.0246
C8    -1.843    -0.472    0.386     -0.0169            0.0025             0.0004
C9    -3.165    0.287     2.523     0.0129             0.0012             0.0107
C10   -2.837    -1.123    4.697     -0.0238            0.0028             0.0288
C11   -1.485    -3.399    4.725     0.0074             0.0035             -0.0097
C12   -0.245    -4.217    2.569     -0.0329            0.0547             -0.0155
C13   -0.501    -2.654    0.384     0.0403             -0.0490            -0.0178
H14   1.845     3.347     1.016     0.0039             -0.0046            -0.0063
H15   1.515     4.978     -4.600    0.0012             0.0024             0.0002
H16   5.317     2.492     -4.949    0.0130             -0.0028            -0.0065
H17   -2.052    -1.890    -4.271    0.0071             0.0172             -0.0028
H18   -2.281    1.338     -5.472    -0.0090            0.0069             -0.0042
H19   -4.220    2.027     2.507     -0.0025            0.0005             -0.0003
H20   -3.845    -0.499    6.468     0.0140             -0.0083            -0.0222
H21   -1.322    -4.509    6.390     -0.0018            -0.0038            0.0137
H22   0.791     -5.884    2.514     0.0165             -0.0254            -0.0017
H23   0.511     -3.252    -1.393    -0.0117            0.0083             0.0236

**COC(=O)[C@H]1O[C@@H]1Cc1ccccc1**

Energy above the relaxed shape: 0.2116 hartree

atom  x (bohr)  y (bohr)  z (bohr)  Fx (hartree/bohr)  Fy (hartree/bohr)  Fz (hartree/bohr)
C1    6.411     0.165     -5.098    -0.0452            0.1474             -0.2571
O2    3.836     0.680     -4.897    -0.0366            -0.0172            0.0112
C3    2.409     -1.469    -4.491    -0.0893            0.1748             0.0248
O4    3.074     -3.480    -4.514    0.0485             -0.1370            -0.0049
C5    -0.530    -0.580    -3.731    0.1282             0.1206             -0.0708
O6    -2.159    -2.354    -4.373    -0.0780            -0.0275            -0.1078
C7    -1.824    -1.904    -1.945    -0.0137            -0.0498            0.1203
C8    -3.842    -0.771    -0.309    -0.0614            -0.0121            -0.0514
C9    -3.004    0.007     2.122     0.0923             0.0933             0.0485
C10   -2.311    -1.381    4.285     -0.1103            -0.1262            -0.1488
C11   -1.325    -0.693    6.386     0.0235             -0.0131            0.1203
C12   -0.606    1.659     6.775     0.0098             0.1079             -0.0712
C13   -0.880    3.390     4.502     0.0391             0.0242             0.0551
C14   -1.833    2.639     2.203     -0.0334            -0.0512            0.0370
H15   6.705     -1.077    -7.098    -0.0032            0.0340             0.0495
H16   7.209     2.216     -5.567    -0.0025            -0.0541            0.0241
H17   6.910     -0.913    -3.900    0.0827             -0.1285            0.1731
H18   -0.882    1.707     -4.180    0.0051             -0.0661            0.0113
H19   -0.929    -3.603    -1.323    0.0117             -0.0026            0.0318
H20   -4.729    0.815     -1.571    0.0139             -0.0227            0.0303
H21   -5.405    -2.134    0.064     0.0090             0.0010             -0.0137
H22   -3.081    -3.635    4.144     0.0225             0.0623             0.0054
H23   -1.463    -1.973    7.986     0.0099             -0.0031            -0.0033
H24   0.168     2.650     8.351     0.0012             -0.0097            0.0147
H25   -0.038    5.462     4.870     -0.0236            -0.0491            -0.0148
H26   -2.110    3.992     0.744     -0.0002            0.0047             -0.0138

**C/N=C(\CS(C)(=O)=O)[S@](C)=O**

Energy above the relaxed shape: 0.0350 hartree

atom  x (bohr)  y (bohr)  z (bohr)  Fx (hartree/bohr)  Fy (hartree/bohr)  Fz (hartree/bohr)
C1    -3.721    0.573     3.854     0.0340             -0.0283            -0.0036
N2    -2.717    2.200     1.885     -0.0210            0.0016             0.0007
C3    -0.520    1.964     1.040     0.0112             -0.0221            0.0188
C4    1.556     0.209     2.036     -0.0115            -0.0051            -0.0895
S5    1.242     -3.006    0.332     0.1137             0.0071             0.0858
C6    3.980     -2.906    -1.820    -0.0435            -0.0556            0.0153
O7    -0.964    -3.012    -1.005    -0.0923            -0.0017            -0.0601
O8    1.668     -4.938    2.288     -0.0025            0.0284             -0.0316
S9    0.241     3.904     -1.627    -0.0082            0.0115             -0.0015
C10   -2.058    2.694     -3.783    -0.0237            0.0214             0.0066
O11   2.686     2.971     -2.529    0.0289             -0.0065            -0.0074
H12   -2.179    -0.698    4.742     -0.0290            0.0122             -0.0163
H13   -5.291    -0.535    3.023     0.0120             0.0043             0.0075
H14   -4.391    1.709     5.352     -0.0129            0.0140             0.0139
H15   3.363     0.907     1.357     0.0037             0.0001             0.0105
H16   1.352     -0.338    3.866     0.0010             -0.0061            0.0536
H17   3.873     -1.271    -2.936    -0.0013            0.0211             -0.0150
H18   5.542     -3.026    -0.578    0.0194             0.0006             0.0071
H19   3.690     -4.754    -2.864    0.0086             0.0243             0.0074
H20   -3.897    3.151     -2.784    0.0171             -0.0049            -0.0192
H21   -1.771    3.808     -5.580    -0.0063            -0.0156            0.0205
H22   -1.855    0.664     -3.970    0.0024             -0.0008            -0.0036

**CC(=O)OC/C(C)=N/O**

Energy above the relaxed shape: 0.0160 hartree

atom  x (bohr)  y (bohr)  z (bohr)  Fx (hartree/bohr)  Fy (hartree/bohr)  Fz (hartree/bohr)
C1    0.592     3.765     -4.740    -0.0027            0.0230             0.0403
C2    0.578     3.621     -1.832    -0.0044            0.0401             -0.0021
O3    0.660     5.442     -0.374    0.0000             -0.0405            -0.0278
O4    0.396     1.201     -1.101    0.0035             0.0072             -0.0067
C5    0.427     0.915     1.541     -0.0198            -0.0231            0.0246
C6    0.005     -1.899    2.132     -0.0548            0.0549             -0.0529
C7    -2.369    -3.154    1.087     0.0060             0.0033             0.0610
N8    1.697     -2.885    3.368     0.0443             -0.0401            0.0397
O9    1.088     -5.451    3.834     0.0325             -0.0147            0.0234
H10   2.155     2.700     -5.343    0.0199             -0.0128            -0.0132
H11   -1.102    2.942     -5.416    -0.0161            -0.0092            -0.0082
H12   0.716     5.730     -5.313    0.0016             -0.0018            -0.0001
H13   2.177     1.522     2.353     0.0115             0.0035             0.0018
H14   -1.090    2.066     2.385     0.0036             -0.0046            -0.0032
H15   -3.391    -4.042    2.753     0.0106             0.0095             -0.0215
H16   -1.814    -4.626    -0.120    0.0026             -0.0187            -0.0204
H17   -3.556    -1.767    0.249     -0.0083            0.0074             -0.0112
H18   2.539     -6.073    4.900     -0.0299            0.0164             -0.0236

**C=C[C@H](O/C=C/Br)c1ccc(C)cc1**

Energy above the relaxed shape: 0.0466 hartree

atom  x (bohr)  y (bohr)  z (bohr)  Fx (hartree/bohr)  Fy (hartree/bohr)  Fz (hartree/bohr)
C1    -2.006    5.719     -0.398    -0.0011            0.0388             -0.0116
C2    0.331     5.418     -1.263    0.0129             -0.0327            0.0115
C3    1.830     2.958     -1.001    0.0108             -0.0129            0.0338
O4    2.897     2.356     -3.454    -0.0208            0.0115             0.0212
C5    4.777     0.662     -3.548    0.0202             -0.0189            0.0481
C6    5.744     -0.756    -1.557    -0.0132            0.0324             -0.0658
Br7   8.577     -2.774    -2.237    0.0003             -0.0019            0.0035
C8    0.271     0.803     0.141     -0.0422            -0.0216            -0.1149
C9    -1.312    -0.740    -1.738    0.0448             0.0526             0.0317
C10   -2.742    -2.622    -0.863    0.0165             -0.0018            0.0694
C11   -2.731    -3.309    1.796     -0.0195            -0.0053            -0.0266
C12   -4.417    -5.462    2.690     0.0105             0.0605             0.0435
C13   -1.365    -1.865    3.416     -0.0092            -0.0088            0.0017
C14   -0.013    0.202     2.545     0.0244             -0.0032            0.0309
H15   -2.949    7.591     -0.517    0.0097             -0.0154            -0.0005
H16   -3.091    4.270     0.420     -0.0079            -0.0184            0.0083
H17   1.470     6.869     -2.030    0.0028             0.0180             -0.0088
H18   3.469     3.108     0.444     -0.0184            0.0111             -0.0256
H19   5.591     0.787     -5.380    0.0091             -0.0110            -0.0108
H20   4.999     -0.698    0.277     -0.0054            -0.0054            0.0203
H21   -1.287    -0.282    -3.718    0.0030             0.0033             -0.0026
H22   -3.861    -3.669    -2.007    -0.0322            -0.0309            -0.0382
H23   -6.259    -4.665    3.169     -0.0023            0.0018             -0.0026
H24   -4.727    -6.747    1.286     -0.0011            -0.0435            -0.0299
H25   -3.695    -6.087    4.528     0.0000             -0.0133            -0.0107
H26   -1.281    -2.308    5.389     -0.0014            -0.0022            0.0078
H27   1.189     1.072     3.876     0.0095             0.0170             0.0169

**C#C[C@H]1CC[C@@H]([SiH3])C1**

Energy above the relaxed shape: 0.0056 hartree

atom  x (bohr)  y (bohr)  z (bohr)  Fx (hartree/bohr)  Fy (hartree/bohr)  Fz (hartree/bohr)
C1    -3.041    -0.449    -5.493    0.0001             -0.0001            -0.0002
C2    -2.981    -0.411    -3.215    -0.0001            0.0002             0.0001
C3    -2.845    -0.365    -0.456    0.0000             -0.0005            0.0003
C4    -1.591    -2.790    0.573     -0.0004            0.0002             -0.0001
C5    1.202     -2.099    0.718     -0.0006            -0.0002            0.0004
C6    1.136     0.574     1.842     0.0006             -0.0008            -0.0006
Si7   4.157     2.375     1.512     0.0045             -0.0480            -0.0200
C8    -1.130    1.835     0.500     -0.0001            0.0004             0.0003
H9    -3.112    -0.483    -7.497    0.0000             0.0000             -0.0001
H10   -4.760    -0.169    0.275     0.0001             0.0001             0.0000
H11   -1.994    -4.426    -0.604    0.0000             0.0000             0.0000
H12   -2.301    -3.162    2.473     0.0001             -0.0001            0.0000
H13   2.306     -3.418    1.848     0.0000             0.0001             -0.0001
H14   2.003     -2.061    -1.186    0.0002             0.0000             -0.0001
H15   0.698     0.396     3.856     -0.0001            0.0000             0.0002
H16   3.926     4.735     2.499     -0.0049            0.0502             0.0210
H17   4.785     2.597     -1.201    0.0002             -0.0006            -0.0006
H18   6.244     1.061     2.823     0.0003             -0.0007            -0.0001
H19   -0.522    2.964     -1.113    0.0000             0.0000             -0.0001
H20   -2.157    3.089     1.767     0.0001             -0.0002            -0.0001

**CC(=O)[C@H](O)C(=O)O**

Energy above the relaxed shape: 0.0222 hartree

atom  x (bohr)  y (bohr)  z (bohr)  Fx (hartree/bohr)  Fy (hartree/bohr)  Fz (hartree/bohr)
C1    -2.829    1.393     2.059     0.0029             -0.0372            -0.0076
C2    -1.067    -0.811    1.329     0.0100             0.0223             0.0133
O3    -0.528    -2.542    2.735     -0.0062            0.0045             -0.0113
C4    0.266     -0.749    -1.311    -0.0492            -0.0095            -0.0081
O5    1.544     -2.988    -1.645    0.0197             0.0236             -0.0633
C6    1.935     1.491     -1.615    0.0206             0.0757             0.0087
O7    1.144     3.753     -1.497    0.0363             -0.0897            -0.0088
O8    4.475     0.828     -1.848    -0.0396            0.0406             0.0018
H9    -1.891    3.188     1.722     -0.0028            -0.0004            0.0017
H10   -4.415    1.141     0.728     0.0015             0.0096             0.0075
H11   -3.448    1.023     4.016     0.0030             0.0080             -0.0111
H12   -1.298    -0.669    -2.769    0.0151             0.0066             0.0139
H13   1.388     -3.874    -0.189    -0.0063            -0.0397            0.0638
H14   4.575     -0.972    -1.862    -0.0050            -0.0145            -0.0006